Computed electron affinities of radicals (gas phase, 298.15 K, ±1.9 kJ/mol):

{"radical": "C=C[CH]C(=O)NCCl", "anion": "C=C[CH-]C(=O)NCCl", "electron_affinity_kj_per_mol": 182.5}
{"radical": "C=CCC(=O)[N]CCl", "anion": "C=CCC(=O)[N-]CCl", "electron_affinity_kj_per_mol": 326.0}
{"radical": "COc1nc(F)sc1[O]", "anion": "COc1nc(F)sc1[O-]", "electron_affinity_kj_per_mol": 200.7}
{"radical": "C[C](C=O)CCCl", "anion": "C[C-](C=O)CCCl", "electron_affinity_kj_per_mol": 189.6}
{"radical": "[O]C1COC(Br)C1", "anion": "[O-]C1COC(Br)C1", "electron_affinity_kj_per_mol": 244.5}